Electron affinities of radicals, computed (gas phase, 298.15 K, machine-learned potential, ±0.5 kcal/mol):

| radical | anion | electron affinity (kcal/mol) |
| --- | --- | --- |
| CN(C)C1[CH]C(=O)N(N(C)C)CC1 | CN(C)C1[CH-]C(=O)N(N(C)C)CC1 | 39.0 |
| CN(C)C1CCN([O])C(=O)C1 | CN(C)C1CCN([O-])C(=O)C1 | 35.6 |
| CN(C)C1[CH]C(=O)N(O)CC1 | CN(C)C1[CH-]C(=O)N(O)CC1 | 45.2 |